Computed forces (±0.009 eV/Å), one bond to hydrogen stretched or pressed. Atoms in the order of the SMILES, hydrogens last

| molecule | bond | relaxed length (Å) | length (Å) | force on H, away from its neighbour (eV/Å) | energy above the relaxed shape (eV) |
| --- | --- | --- | --- | --- | --- |
| CN(C)C[C@H](O)CN | C1–H11 | 1.089 | 1.002 | 3.723 | 0.148 |
| C/C=C/C(=O)OC[SiH3] | C7–H15 | 1.091 | 1.418 | -4.368 | 0.972 |